Calculated electron affinities of radicals (gas phase, 298.15 K, from a machine-learned potential, ±0.5 kcal/mol):

| radical | anion | electron affinity (kcal/mol) |
| --- | --- | --- |
| CCc1ccc(C[NH])o1 | CCc1ccc(C[NH-])o1 | 22.2 |